## Calculated geometry and vibrations (gas phase, Å, at the energy minimum)

### FCc1ccc(C(F)(F)F)[nH]1, C6H5F4N

16
C6H5F4N
F -3.153 -0.331 0.141
C 0.074 -1.574 0.033
C 1.753 1.607 -0.890
C -0.835 -0.607 0.380
F -2.312 0.018 2.083
C 0.939 0.452 -0.454
H 2.712 1.260 -1.268
H -0.733 1.501 0.296
N -0.314 0.617 0.069
H 1.251 2.194 -1.659
H -0.064 -2.633 0.151
C -2.184 -0.735 0.979
H 2.113 -1.344 -0.858
F -2.441 -1.997 1.311
F 1.990 2.470 0.178
C 1.205 -0.898 -0.493

Vibrational wavenumbers, cm⁻¹: 9, 42, 99, 133, 174, 286, 361, 380, 426, 445, 493, 554, 589, 641, 698, 741, 761, 805, 877, 961, 1006, 1010, 1036, 1059, 1131, 1162, 1219, 1254, 1267, 1294, 1358, 1404, 1463, 1493, 1514, 1569, 1643, 3065, 3131, 3257, 3277, 3663
Zero-point energy: 68.3 kcal/mol
Entropy at 298.15 K (vibrations below 60 cm^-1 counted as 60): 413.0 J/(mol K)
Rotational constants (GHz): 2.321, 0.610, 0.540

### CC(C)/C=C/OS(C)(=O)=O, C6H12O3S

22
C6H12O3S
O 0.314 4.235 0.662
H 1.745 -0.313 0.859
S -0.348 3.040 0.288
H 0.228 -1.083 -2.569
H 0.367 -3.738 0.074
H -0.680 2.462 2.532
O -1.141 2.967 -0.892
H -0.169 -2.756 -2.183
H -1.088 -1.446 -1.448
C 0.438 -2.729 0.480
H 1.139 -2.746 1.314
H 1.859 -2.071 -0.967
C -1.301 2.450 1.643
H -0.542 -2.449 0.868
C 0.881 -1.742 -0.600
C 0.492 0.727 -0.417
H -1.647 1.446 1.414
C -0.092 -1.751 -1.770
C 1.075 -0.385 0.010
H -2.145 3.126 1.750
O 0.802 1.940 0.206
H -0.186 0.817 -1.252

Vibrational wavenumbers, cm⁻¹: 27, 48, 96, 121, 193, 208, 244, 254, 285, 300, 331, 336, 394, 428, 479, 530, 547, 598, 766, 817, 848, 875, 931, 969, 980, 987, 991, 998, 1074, 1131, 1158, 1216, 1220, 1296, 1339, 1346, 1365, 1374, 1406, 1424, 1433, 1465, 1469, 1497, 1500, 1512, 1520, 1720, 3015, 3032, 3036, 3068, 3107, 3111, 3116, 3121, 3164, 3173, 3184, 3231
Zero-point energy: 113.5 kcal/mol
Entropy at 298.15 K (vibrations below 60 cm^-1 counted as 60): 445.5 J/(mol K)
Rotational constants (GHz): 2.671, 0.513, 0.497

### C=C[C@H](CF)N/C=C/C(F)(F)F, C7H9F4N

21
C7H9F4N
C -0.351 1.638 -0.184
H -0.992 -1.227 -1.636
C 0.239 -1.117 1.348
C 0.019 0.492 -1.085
N -0.772 -0.691 -0.812
H 1.596 2.366 0.152
F -0.026 -0.145 -3.377
H -1.412 1.761 0.003
F -0.270 -3.178 2.367
H 0.224 3.332 0.926
H -1.292 1.224 -2.634
F 1.685 -2.340 2.723
H 0.752 -0.173 1.430
C 0.395 -2.023 2.507
C -0.518 -1.460 0.297
H -1.017 -2.419 0.291
C 0.534 2.492 0.322
C -0.253 0.920 -2.514
F -0.039 -1.460 3.649
H 0.409 1.735 -2.795
H 1.090 0.274 -0.978

Vibrational wavenumbers, cm⁻¹: 32, 49, 69, 99, 115, 135, 187, 213, 258, 319, 345, 406, 422, 462, 508, 547, 568, 588, 618, 671, 744, 807, 865, 909, 954, 960, 989, 1020, 1052, 1114, 1131, 1153, 1156, 1171, 1251, 1282, 1298, 1304, 1314, 1357, 1368, 1393, 1423, 1460, 1510, 1534, 1692, 1733, 2994, 3070, 3140, 3144, 3165, 3203, 3233, 3242, 3610
Zero-point energy: 99.2 kcal/mol
Entropy at 298.15 K (vibrations below 60 cm^-1 counted as 60): 466.5 J/(mol K)
Rotational constants (GHz): 1.568, 0.415, 0.361

### CN(/C=C/c1ccc(N)cc1)C[SiH3], C10H16N2Si

29
C10H16N2Si
C 0.606 0.380 0.127
H 2.599 0.486 -4.037
C 0.172 1.537 2.685
C -0.463 0.077 0.886
C 0.354 -1.454 -1.584
H -2.043 1.813 5.052
N -0.728 0.528 2.173
H 0.116 2.472 2.110
C 0.878 -0.221 -1.181
H -1.212 -0.610 0.511
H -0.074 1.755 3.722
H -4.081 0.768 4.360
H 2.489 -1.457 -5.462
H 1.194 1.167 2.646
C 1.699 0.451 -2.092
C 0.609 -1.972 -2.845
H 2.132 1.402 -1.809
C 1.966 -0.064 -3.353
H -2.138 -0.579 4.854
H -0.246 -2.033 -0.895
H 1.560 -2.782 -5.109
H -2.723 0.001 1.952
H 1.316 1.123 0.466
H -2.475 1.733 2.017
N 1.634 -1.780 -5.041
H 0.188 -2.929 -3.128
C -2.140 0.778 2.451
C 1.419 -1.284 -3.749
Si -2.609 0.693 4.274

Vibrational wavenumbers, cm⁻¹: 22, 34, 58, 82, 107, 156, 187, 198, 235, 256, 281, 294, 332, 371, 416, 417, 451, 486, 521, 525, 553, 635, 653, 657, 730, 766, 812, 818, 827, 849, 864, 868, 904, 940, 949, 960, 963, 966, 975, 1032, 1088, 1095, 1145, 1147, 1194, 1199, 1229, 1243, 1287, 1303, 1318, 1336, 1356, 1374, 1384, 1457, 1464, 1472, 1497, 1520, 1558, 1625, 1656, 1673, 1692, 2250, 2251, 2264, 2944, 2966, 3061, 3090, 3137, 3161, 3164, 3167, 3179, 3182, 3187, 3561, 3663
Zero-point energy: 149.7 kcal/mol
Entropy at 298.15 K (vibrations below 60 cm^-1 counted as 60): 500.6 J/(mol K)
Rotational constants (GHz): 2.605, 0.216, 0.203

### CC(=O)Nc1ccc2ccncc2c1, C11H10N2O

24
C11H10N2O
N 1.621 -1.742 -3.206
O -1.111 2.983 -0.241
H -1.873 4.538 1.617
H 0.685 -2.832 1.460
H 0.870 0.160 -3.185
C 0.046 0.391 -0.635
C -0.313 0.338 0.692
C -1.967 3.504 1.932
H -3.025 3.249 1.976
C 1.847 -2.868 -2.475
C 0.655 -0.738 -1.231
C 1.510 -2.998 -1.154
C -1.287 2.628 0.907
H -0.363 -0.869 2.486
H 2.320 -3.681 -3.008
C 0.512 -1.939 0.874
C 0.896 -1.914 -0.489
C -0.073 -0.843 1.443
N -0.917 1.397 1.387
H -0.135 1.281 -1.215
H -1.116 1.221 2.356
C 1.048 -0.733 -2.595
H 1.711 -3.919 -0.624
H -1.541 3.383 2.927

Vibrational wavenumbers, cm⁻¹: 20, 45, 61, 130, 146, 180, 285, 304, 308, 407, 415, 477, 498, 511, 521, 541, 613, 635, 661, 662, 769, 784, 801, 808, 851, 913, 927, 955, 968, 969, 976, 988, 1024, 1056, 1058, 1161, 1175, 1214, 1236, 1268, 1278, 1295, 1364, 1391, 1404, 1434, 1452, 1477, 1483, 1497, 1534, 1575, 1623, 1637, 1680, 1765, 3053, 3126, 3151, 3163, 3171, 3180, 3191, 3198, 3242, 3639
Zero-point energy: 119.1 kcal/mol
Entropy at 298.15 K (vibrations below 60 cm^-1 counted as 60): 451.3 J/(mol K)
Rotational constants (GHz): 1.904, 0.379, 0.316